A relaxed molecule: calculated positions (pm); atoms in the order of the SMILES, hydrogens last

atom x y z
C1 -281.8 -246.2 -314.2
C2 -214.4 -195.4 -228.0
C3 -131.3 -134.7 -125.2
O4 -180.6 -106.1 -17.0
C5 7.7 -110.2 -166.2
C6 111.3 -67.8 -91.1
C7 123.7 -35.0 53.7
O8 34.4 -96.6 141.9
P9 133.2 153.6 65.2
C10 -45.6 192.5 52.8
C11 154.1 164.5 247.1
H12 -342.6 -291.1 -388.9
H13 26.4 -128.0 -271.3
H14 203.7 -50.8 -145.4
H15 223.8 -66.5 84.5
H16 -54.4 -92.4 102.7
H17 -81.2 173.3 -48.3
H18 -105.1 134.5 123.5
H19 -59.2 298.5 73.7
H20 140.2 268.2 277.7
H21 255.2 134.7 274.2
H22 82.3 101.0 298.8

Bonds of each atom but hydrogen, with their lengths:
C1: C2 120.6, H12 106.3
C2: C1 120.6, C3 145.5
C3: C2 145.5, O4 122.3, C5 147.0
O4: C3 122.3
C5: C3 147.0, C6 134.8, H13 108.2
C6: C5 134.8, C7 149.0, H14 108.5
C7: C6 149.0, O8 139.8, P9 189.2, H15 109.4
O8: C7 139.8, H16 97.2
P9: C7 189.2, C10 183.4, C11 183.4
C10: P9 183.4, H17 108.9, H18 109.1, H19 108.9
C11: P9 183.4, H20 109.0, H21 108.8, H22 108.9

Double bonds: C3=O4, C5=C6
Triple bond: C1#C2

SMILES: C#CC(=O)/C=C\[C@H](O)P(C)C